Computed geometry of CC(C)(C)c1c(S)cccc1Cc1ccccc1, C17H20S (isolated molecules, Å, at the energy minimum):

Rotational constants (GHz): 0.628, 0.271, 0.241

38
C17H20S
C -2.285 0.307 -1.255
C 2.280 -0.738 2.176
C -3.461 -0.722 0.586
C 1.433 -0.907 -1.442
H 0.748 -0.275 -3.845
C 0.155 -1.532 1.093
C 0.200 -0.055 -1.771
H -0.222 -2.196 1.874
H 1.002 1.622 -0.665
S -2.480 1.436 -2.628
H -4.377 -0.915 1.126
H 0.809 -2.145 0.484
H 1.212 -1.973 -1.473
H 2.173 -0.709 -2.218
H -2.224 -1.807 1.942
H -4.394 0.487 -0.904
C -0.127 -0.461 -3.221
C 1.224 1.769 2.699
H 1.506 1.562 -2.358
C -2.254 -1.231 1.027
H 0.806 2.747 2.895
H 1.891 -0.648 -0.493
C -3.466 0.060 -0.549
C -1.057 -1.016 0.339
C -1.045 -0.272 -0.873
C 2.523 1.475 3.094
H -0.961 0.063 -3.674
C 0.973 -0.454 1.773
H 4.061 -0.024 3.130
C 0.664 1.407 -1.680
H -0.115 2.117 -1.939
H -3.610 1.974 -2.163
H -0.350 -1.528 -3.260
C 0.454 0.811 2.044
H -0.554 1.053 1.734
H 3.122 2.221 3.598
C 3.050 0.214 2.831
H 2.699 -1.715 1.966